Relaxed molecules, calculated positions (Å). Atoms in the order of the SMILES, hydrogens last

## C=C/C=N/C(N)=O

13
C=C/C=N/C(N)=O
C -2.002 1.965 0.658
C -1.014 1.124 0.980
C -0.355 0.318 -0.031
N 0.592 -0.485 0.278
C 1.128 -1.205 -0.845
N 2.132 -2.011 -0.439
O 0.750 -1.111 -1.994
H -2.333 2.064 -0.367
H -2.499 2.567 1.404
H -0.670 1.011 1.999
H -0.685 0.412 -1.068
H 2.365 -2.053 0.533
H 2.590 -2.595 -1.109

Bonds of each atom but hydrogen, with their lengths:
C1: C2 1.337, H8 1.082, H9 1.080
C2: C1 1.337, C3 1.451, H10 1.081
C3: C2 1.451, N4 1.279, H11 1.092
N4: C3 1.279, C5 1.438
C5: N4 1.438, N6 1.350, O7 1.213
N6: C5 1.350, H12 1.000, H13 1.000
O7: C5 1.213

Double bonds: C1=C2, C3=N4, C5=O7

C3=N4 E: C2 and C5 on opposite sides

## CN(CS)N=O

12
CN(CS)N=O
C 1.350 0.557 -0.676
N 0.242 -0.304 -0.337
C -1.065 0.237 -0.066
S -1.280 0.792 1.651
N 0.544 -1.549 0.025
O -0.389 -2.179 0.510
H 1.161 1.057 -1.624
H 1.501 1.303 0.105
H 2.236 -0.064 -0.760
H -1.206 1.112 -0.694
H -1.809 -0.517 -0.298
H -1.286 -0.444 2.165

Bonds of each atom but hydrogen, with their lengths:
C1: N2 1.444, H7 1.088, H8 1.091, H9 1.085
N2: C1 1.444, C3 1.440, N5 1.331
C3: N2 1.440, S4 1.817, H10 1.086, H11 1.084
S4: C3 1.817, H12 1.339
N5: N2 1.331, O6 1.226
O6: N5 1.226

Double bond: N5=O6

## CO[C@@](O)(CCO)CC(F)(F)F

23
CO[C@@](O)(CCO)CC(F)(F)F
C -1.531 -2.053 0.110
O -1.066 -0.879 0.760
C -0.067 -0.159 0.091
O 1.103 -0.943 -0.062
C -0.488 0.254 -1.317
C 0.542 1.066 -2.092
O 1.668 0.308 -2.482
C 0.202 1.067 0.966
C 0.428 0.792 2.434
F -0.683 0.519 3.106
F 0.987 1.862 3.017
F 1.279 -0.238 2.635
H -2.224 -1.812 -0.697
H -0.702 -2.640 -0.282
H -2.056 -2.626 0.867
H 1.423 -1.173 0.815
H -0.699 -0.648 -1.889
H -1.415 0.824 -1.228
H 0.845 1.952 -1.524
H 0.081 1.424 -3.012
H 1.921 -0.228 -1.724
H -0.640 1.756 0.905
H 1.091 1.575 0.602

Bonds of each atom but hydrogen, with their lengths:
C1: O2 1.420, H13 1.091, H14 1.089, H15 1.085
O2: C1 1.420, C3 1.401
C3: O2 1.401, O4 1.417, C5 1.527, C8 1.530
O4: C3 1.417, H16 0.961
C5: C3 1.527, C6 1.523, H17 1.089, H18 1.092
C6: C5 1.523, O7 1.412, H19 1.095, H20 1.090
O7: C6 1.412, H21 0.962
C8: C3 1.530, C9 1.511, H22 1.090, H23 1.087
C9: C8 1.511, F10 1.327, F11 1.341, F12 1.351
F10: C9 1.327
F11: C9 1.341
F12: C9 1.351

## O=C(C[SiH3])CCO

17
O=C(C[SiH3])CCO
O -1.382 0.397 -0.871
C -0.514 -0.226 -0.289
C 0.319 -1.251 -0.999
Si 1.781 -0.440 -1.869
C -0.208 0.021 1.171
C -0.962 1.213 1.732
O -2.360 1.011 1.715
H -0.290 -1.740 -1.760
H 0.701 -1.996 -0.301
H 2.581 0.312 -0.882
H 2.620 -1.488 -2.476
H 1.293 0.481 -2.908
H -0.474 -0.886 1.722
H 0.872 0.151 1.283
H -0.692 2.112 1.171
H -0.683 1.370 2.772
H -2.603 0.955 0.786

Bonds of each atom but hydrogen, with their lengths:
O1: C2 1.217
C2: O1 1.217, C3 1.500, C5 1.512
C3: C2 1.500, Si4 1.885, H8 1.090, H9 1.090
Si4: C3 1.885, H10 1.476, H11 1.473, H12 1.472
C5: C2 1.512, C6 1.518, H13 1.094, H14 1.094
C6: C5 1.518, O7 1.413, H15 1.094, H16 1.088
O7: C6 1.413, H17 0.962

Double bond: O1=C2